Computed positions (Å), a relaxed molecule. Atoms in no particular order

Positions:
H1 -0.229 4.370 0.710
H2 -0.614 -2.634 -1.841
C3 -0.858 -2.135 -0.906
F4 1.595 -1.131 -1.833
H5 1.045 3.780 2.929
H6 -1.416 -0.035 -1.225
C7 0.201 -1.458 1.117
C8 0.115 1.041 0.910
S9 0.919 1.406 2.392
H10 0.587 -1.496 2.127
H11 -0.631 -3.439 0.846
C12 0.018 3.370 1.028
H13 0.891 0.724 -1.923
H14 -0.835 2.205 -0.645
C15 0.680 3.089 2.188
C16 -0.060 -0.325 0.448
C17 -0.541 -0.629 -0.955
H18 0.871 -3.146 -0.016
C19 0.525 -0.301 -1.978
C20 -0.304 2.196 0.295
C21 -0.069 -2.685 0.295
F22 0.037 -0.507 -3.233
H23 -1.925 -2.260 -0.730

Bonds of each atom but hydrogen, with their lengths:
C3: H2 1.088, C17 1.540, C21 1.539, H23 1.089
F4: C19 1.362
C7: H10 1.082, C16 1.341, C21 1.501
C8: S9 1.725, C16 1.453, C20 1.374
S9: C8 1.725, C15 1.712
C12: H1 1.078, C15 1.365, C20 1.421
C15: H5 1.077, S9 1.712, C12 1.365
C16: C7 1.341, C8 1.453, C17 1.514
C17: C3 1.540, H6 1.091, C16 1.514, C19 1.513
C19: F4 1.362, H13 1.090, C17 1.513, F22 1.362
C20: C8 1.374, C12 1.421, H14 1.080
C21: C3 1.539, C7 1.501, H11 1.090, H18 1.092
F22: C19 1.362

Double bond: C7=C16
Aromatic bonds: C8:S9, C8:C20, S9:C15, C12:C15, C12:C20

SMILES: FC(F)[C@H]1CCC=C1c1cccs1

Atoms in the order of the SMILES: F22, C19, F4, C17, C3, C21, C7, C16, C8, C20, C12, C15, S9